Computed bonds broken and formed (isolated molecules, 298.15 K, bond dissociation enthalpies in kcal/mol, ±0.5 kcal/mol)

O=COC1CCCC1 + chloromethane, CCl -> methyl formate, COC=O + chlorocyclopentane, ClC1CCCC1
Broken: O-C in O=COC1CCCC1 90.9, C-Cl in chloromethane, CCl 83.6
Formed: O-C in methyl formate, COC=O 90.2, C-Cl in chlorocyclopentane, ClC1CCCC1 83.4
ΔH = 174.5 - 173.6 = 0.9 kcal/mol